Calculated conformers (isolated molecules, atoms numbered as in the SMILES, hydrogens last, ±0.1 kcal/mol)

**OB(O)[C@H]1CC[C@@H]2CC[C@@H]2NC1**

{"conformer": "1", "shape": "H13-O1-B2-O3 1°; O1-B2-O3-H14 179°; O1-B2-C4-C5 -172°", "delta_e_kcal_per_mol": 0.00}
{"conformer": "2", "shape": "H13-O1-B2-O3 0°; O1-B2-O3-H14 -180°; O1-B2-C4-C5 -102°", "delta_e_kcal_per_mol": 2.44}
{"conformer": "3", "shape": "H13-O1-B2-O3 0°; O1-B2-O3-H14 1°; O1-B2-C4-C5 -85°", "delta_e_kcal_per_mol": 3.14}
{"conformer": "4", "shape": "H13-O1-B2-O3 0°; O1-B2-O3-H14 0°; O1-B2-C4-C5 -111°", "delta_e_kcal_per_mol": 3.14}
{"conformer": "5", "shape": "H13-O1-B2-O3 179°; O1-B2-O3-H14 -179°; O1-B2-C4-C5 34°", "delta_e_kcal_per_mol": 4.81}

**C#C[C@]1(CN[C@@H]2CC[C@H]3CCC[C@H]32)CCC[C@@H]1C(C)=O**

{"conformer": "1", "shape": "C2-C3-C4-N5 170°; C3-C4-N5-C6 166°; C4-N5-C6-C7 -179°; C16-C17-C18-C19 -21°", "delta_e_kcal_per_mol": 0.00}
{"conformer": "2", "shape": "C2-C3-C4-N5 -63°; C3-C4-N5-C6 177°; C4-N5-C6-C7 -174°; C16-C17-C18-C19 146°", "delta_e_kcal_per_mol": 0.32}
{"conformer": "3", "shape": "C2-C3-C4-N5 171°; C3-C4-N5-C6 152°; C4-N5-C6-C7 48°; C16-C17-C18-C19 -20°", "delta_e_kcal_per_mol": 0.63}
{"conformer": "4", "shape": "C2-C3-C4-N5 -59°; C3-C4-N5-C6 -178°; C4-N5-C6-C7 -173°; C16-C17-C18-C19 -46°", "delta_e_kcal_per_mol": 1.87}
{"conformer": "5", "shape": "C2-C3-C4-N5 82°; C3-C4-N5-C6 -74°; C4-N5-C6-C7 -60°; C16-C17-C18-C19 147°", "delta_e_kcal_per_mol": 2.57}